**Isomers (computed, gas phase, 298.15 K, ±1.1 kJ/mol)**

**C6H9NO**

isomer,ΔH relative to the lowest isomer listed (kJ/mol)
C=C[C@H]1N[C@@H]1C(C)=O,0
C=C[C@H]1N[C@H]1C(C)=O,4

**C13H24N2O**

isomer,ΔH relative to the lowest isomer listed (kJ/mol)
CC(C)(C)[C@H]1CC[C@@H]2CCN[C@H]2[C@H]1/C=N/O,0
CC(C)(C)[C@H]1CC[C@H]2CCN[C@H]2[C@@H]1/C=N/O,4
CC(C)(C)[C@H]1CC[C@H]2CCN[C@@H]2[C@@H]1/C=N/O,18
CC(C)(C)[C@H]1CC[C@H]2CCN[C@@H]2[C@H]1/C=N/O,19

**C12H16O2S**

isomer,ΔH relative to the lowest isomer listed (kJ/mol)
Cc1ccc([C@H]2CC[C@@H]2S(C)(=O)=O)cc1,0
Cc1ccc([C@H]2CC[C@H]2S(C)(=O)=O)cc1,8

**C17H26O2S2**

isomer,ΔH relative to the lowest isomer listed (kJ/mol)
O=S(=O)([C@H]1CC[C@H]2CC[C@H]21)[C@@H]1CC[C@@]23CC[C@H]2CCS[C@@H]13,0
O=S(=O)([C@H]1CC[C@H]2CC[C@H]21)[C@H]1CC[C@@]23CC[C@H]2CCS[C@@H]13,15
O=S(=O)([C@H]1CC[C@H]2CC[C@H]21)[C@@H]1CC[C@]23CC[C@@H]2CCS[C@H]13,16
O=S(=O)([C@H]1CC[C@H]2CC[C@H]21)[C@H]1CC[C@@]23CC[C@H]2CCS[C@H]13,102